Geometry of OC[C@H]1CCC[C@@H]2CNC[C@H]12, C9H17NO (computed, gas phase, Å, at the energy minimum)

Rotational constants (GHz): 1.503, 0.972, 0.688

28
OC[C@H]1CCC[C@@H]2CNC[C@H]12
C -0.600 0.556 -1.300
H 1.522 -1.795 -0.580
C -2.035 0.239 0.541
H -1.395 0.405 -2.035
C 0.121 -1.733 1.765
C 1.901 0.275 -1.013
H 2.468 -0.985 0.657
H 0.119 2.385 -0.351
H -0.845 -1.616 2.264
C -0.856 -0.438 -0.152
H -1.137 -1.418 -0.550
H -2.947 0.065 -0.044
C 0.356 -0.605 0.771
H 0.475 0.328 1.337
H 0.104 -2.687 1.235
O 1.160 -1.851 2.727
H -1.331 2.607 -1.323
H 0.719 -0.493 -2.622
N -1.631 1.650 0.570
H 2.830 0.093 -1.556
H -2.212 -0.122 1.553
H 1.151 -1.058 3.266
H -2.427 2.265 0.639
C 0.745 0.405 -1.998
C 1.631 -0.854 -0.029
H 2.037 1.209 -0.462
C -0.829 1.923 -0.636
H 0.905 1.249 -2.673